## Calculated conformers (gas phase, atoms numbered as in the SMILES, hydrogens last, from a machine-learned potential, ±0.4 kJ/mol)

### C#CN(C[C@H]1C[C@H](C(C)(C)CC(N)=O)[C@@H](C(N)=O)N1)c1ccno1

| conformer | shape | ΔE (kJ/mol) |
| --- | --- | --- |
| 1 | C2-N3-C4-C5 -109°; N3-C4-C5-C6 46°; C6-C7-C8-C9 -177°; C7-C8-C11-C12 -68°; C8-C11-C12-N13 147°; hydrogen bond N13-H···N23 2.24 Å | 0.0 |
| 2 | C2-N3-C4-C5 50°; N3-C4-C5-C6 59°; C6-C7-C8-C9 62°; C7-C8-C11-C12 -86°; C8-C11-C12-N13 82°; hydrogen bond N13-H···O18 1.88 Å | 1.7 |
| 3 | C2-N3-C4-C5 70°; N3-C4-C5-C6 67°; C6-C7-C8-C9 67°; C7-C8-C11-C12 -56°; C8-C11-C12-N13 -94°; hydrogen bond N17-H···O14 1.93 Å | 3.1 |
| 4 | C2-N3-C4-C5 -96°; N3-C4-C5-C6 61°; C6-C7-C8-C9 -180°; C7-C8-C11-C12 -172°; C8-C11-C12-N13 -95° | 7.1 |
| 5 | C2-N3-C4-C5 -97°; N3-C4-C5-C6 63°; C6-C7-C8-C9 164°; C7-C8-C11-C12 53°; C8-C11-C12-N13 90° | 7.9 |

### C#CN(C[C@H]1C[C@@H](C(C)(C)CC(N)=O)[C@H](C(N)=O)N1)c1ccno1

| conformer | shape | ΔE (kJ/mol) |
| --- | --- | --- |
| 1 | C2-N3-C4-C5 -90°; N3-C4-C5-C6 65°; C6-C7-C8-C9 62°; C7-C8-C11-C12 -80°; C8-C11-C12-N13 116°; hydrogen bond N13-H···O18 2.01 Å | 0.0 |
| 2 | C2-N3-C4-C5 -72°; N3-C4-C5-C6 -179°; C6-C7-C8-C9 -175°; C7-C8-C11-C12 -172°; C8-C11-C12-N13 107° | 8.5 |
| 3 | C2-N3-C4-C5 -80°; N3-C4-C5-C6 -51°; C6-C7-C8-C9 -174°; C7-C8-C11-C12 171°; C8-C11-C12-N13 -107° | 13.4 |
| 4 | C2-N3-C4-C5 -89°; N3-C4-C5-C6 63°; C6-C7-C8-C9 65°; C7-C8-C11-C12 -50°; C8-C11-C12-N13 130° | 15.5 |
| 5 | C2-N3-C4-C5 -78°; N3-C4-C5-C6 173°; C6-C7-C8-C9 -40°; C7-C8-C11-C12 157°; C8-C11-C12-N13 -101° | 15.6 |

### C#CN(C[C@H]1C[C@@H](C(C)(C)CC(N)=O)[C@@H](C(N)=O)N1)c1ccno1

| conformer | shape | ΔE (kJ/mol) |
| --- | --- | --- |
| 1 | C2-N3-C4-C5 -69°; N3-C4-C5-C6 -163°; C6-C7-C8-C9 52°; C7-C8-C11-C12 38°; C8-C11-C12-N13 -121°; hydrogen bond N13-H···O18 2.16 Å | 0.0 |
| 2 | C2-N3-C4-C5 95°; N3-C4-C5-C6 -174°; C6-C7-C8-C9 58°; C7-C8-C11-C12 -160°; C8-C11-C12-N13 103°; hydrogen bond N13-H···O18 2.13 Å | 8.2 |
| 3 | C2-N3-C4-C5 -67°; N3-C4-C5-C6 -170°; C6-C7-C8-C9 61°; C7-C8-C11-C12 40°; C8-C11-C12-N13 -111°; hydrogen bond N13-H···O18 2.09 Å | 15.2 |
| 4 | C2-N3-C4-C5 39°; N3-C4-C5-C6 61°; C6-C7-C8-C9 -179°; C7-C8-C11-C12 -56°; C8-C11-C12-N13 -100° | 25.8 |
| 5 | C2-N3-C4-C5 -89°; N3-C4-C5-C6 68°; C6-C7-C8-C9 61°; C7-C8-C11-C12 -47°; C8-C11-C12-N13 142° | 26.5 |